Vibrations, computed (isolated molecules, harmonic)

O=C(O)C[C@H](O)/C=C/c1cccs1, C9H10O3S

Frequencies (harmonic, cm-1): 29, 47, 55, 68, 100, 140, 176, 244, 276, 316, 357, 435, 478, 508, 545, 548, 565, 591, 635, 672, 687, 706, 730, 776, 816, 853, 873, 892, 907, 915, 988, 992, 1062, 1074, 1099, 1150, 1176, 1215, 1234, 1238, 1269, 1293, 1316, 1330, 1374, 1394, 1415, 1450, 1456, 1478, 1566, 1710, 1797, 2985, 3058, 3108, 3144, 3186, 3210, 3226, 3254, 3765, 3783
Zero-point energy: 465 kJ/mol
Entropy at 298.15 K (vibrations below 60 cm^-1 counted as 60): 476.4 J/(mol K)
Rotational constants (GHz): 2.308, 0.243, 0.227

O=C(O)C[C@H](O)/C=C\c1cccs1, C9H10O3S

Frequencies (harmonic, cm-1): 30, 45, 64, 87, 108, 166, 193, 223, 281, 354, 377, 455, 468, 513, 554, 563, 578, 607, 631, 649, 688, 714, 755, 768, 801, 871, 874, 893, 902, 934, 986, 1045, 1061, 1069, 1094, 1123, 1149, 1174, 1217, 1250, 1282, 1295, 1300, 1384, 1396, 1408, 1424, 1456, 1457, 1487, 1566, 1685, 1797, 3018, 3054, 3106, 3150, 3170, 3215, 3227, 3254, 3754, 3762
Zero-point energy: 466 kJ/mol
Entropy at 298.15 K (vibrations below 60 cm^-1 counted as 60): 469.7 J/(mol K)
Rotational constants (GHz): 1.614, 0.304, 0.286

CC(=O)N[C@H]1CCCC[C@H]1C(=O)[C@]1(C)CNCO1, C13H22N2O3

Frequencies (harmonic, cm-1): 24, 28, 53, 60, 75, 79, 104, 113, 170, 181, 192, 212, 227, 253, 275, 286, 321, 334, 375, 382, 425, 447, 483, 504, 522, 568, 616, 627, 663, 678, 719, 763, 797, 824, 842, 862, 875, 896, 913, 927, 935, 955, 975, 991, 997, 1019, 1027, 1041, 1056, 1060, 1075, 1092, 1106, 1118, 1141, 1142, 1169, 1186, 1208, 1218, 1236, 1270, 1282, 1288, 1301, 1333, 1340, 1343, 1349, 1356, 1371, 1380, 1391, 1395, 1404, 1406, 1412, 1414, 1473, 1479, 1488, 1489, 1492, 1493, 1496, 1497, 1505, 1508, 1538, 1548, 1741, 1745, 3020, 3025, 3035, 3038, 3039, 3041, 3045, 3055, 3060, 3072, 3078, 3084, 3090, 3111, 3120, 3132, 3134, 3134, 3154, 3159, 3511, 3603
Zero-point energy: 919 kJ/mol
Entropy at 298.15 K (vibrations below 60 cm^-1 counted as 60): 577.1 J/(mol K)
Rotational constants (GHz): 0.657, 0.280, 0.236

CC(=O)N[C@H]1CCCC[C@H]1C(=O)[C@@]1(C)CNCO1, C13H22N2O3

Frequencies (harmonic, cm-1): 4, 34, 46, 53, 71, 78, 97, 118, 145, 201, 209, 216, 242, 260, 278, 304, 311, 349, 366, 381, 441, 455, 466, 487, 498, 523, 556, 629, 636, 659, 712, 745, 788, 813, 845, 862, 893, 894, 918, 945, 949, 970, 975, 996, 1001, 1020, 1057, 1059, 1072, 1083, 1097, 1103, 1115, 1124, 1143, 1153, 1162, 1182, 1194, 1235, 1239, 1250, 1264, 1276, 1280, 1291, 1311, 1323, 1340, 1365, 1371, 1384, 1390, 1398, 1398, 1410, 1417, 1424, 1437, 1480, 1492, 1493, 1494, 1496, 1500, 1505, 1511, 1518, 1547, 1552, 1733, 1745, 2932, 2977, 3018, 3024, 3036, 3045, 3047, 3055, 3056, 3065, 3080, 3081, 3100, 3108, 3112, 3120, 3129, 3140, 3142, 3146, 3543, 3639
Zero-point energy: 918 kJ/mol
Entropy at 298.15 K (vibrations below 60 cm^-1 counted as 60): 577.1 J/(mol K)
Rotational constants (GHz): 0.507, 0.376, 0.267

CC(=O)N[C@H]1CCCC[C@@H]1C(=O)[C@]1(C)CNCO1, C13H22N2O3

Frequencies (harmonic, cm-1): 25, 27, 50, 57, 72, 83, 107, 133, 154, 178, 198, 224, 232, 245, 280, 286, 320, 354, 379, 389, 399, 441, 451, 466, 489, 524, 623, 628, 679, 696, 747, 754, 785, 813, 837, 871, 884, 890, 895, 919, 929, 956, 966, 980, 998, 1026, 1036, 1057, 1059, 1062, 1064, 1078, 1109, 1133, 1136, 1152, 1157, 1182, 1196, 1205, 1232, 1270, 1280, 1287, 1312, 1316, 1325, 1350, 1355, 1361, 1385, 1389, 1396, 1398, 1399, 1406, 1411, 1432, 1478, 1479, 1486, 1486, 1493, 1495, 1498, 1501, 1503, 1508, 1537, 1542, 1729, 1750, 3003, 3025, 3038, 3039, 3041, 3045, 3053, 3056, 3058, 3078, 3085, 3090, 3115, 3120, 3122, 3136, 3138, 3141, 3146, 3151, 3507, 3652
Zero-point energy: 919 kJ/mol
Entropy at 298.15 K (vibrations below 60 cm^-1 counted as 60): 576.3 J/(mol K)
Rotational constants (GHz): 0.548, 0.359, 0.259

CC(=O)N[C@H]1CCCC[C@@H]1C(=O)[C@@]1(C)CNCO1, C13H22N2O3

Frequencies (harmonic, cm-1): 32, 56, 58, 70, 86, 99, 121, 140, 165, 191, 206, 212, 255, 267, 287, 310, 329, 352, 374, 375, 428, 434, 454, 488, 488, 546, 620, 629, 677, 697, 714, 732, 790, 819, 831, 868, 883, 886, 910, 922, 929, 954, 971, 980, 1000, 1023, 1035, 1052, 1057, 1061, 1073, 1091, 1111, 1135, 1140, 1147, 1153, 1173, 1199, 1204, 1236, 1273, 1280, 1288, 1312, 1314, 1328, 1334, 1352, 1362, 1381, 1388, 1392, 1396, 1402, 1408, 1411, 1424, 1480, 1483, 1486, 1488, 1493, 1494, 1500, 1501, 1507, 1510, 1526, 1553, 1723, 1748, 3005, 3026, 3027, 3039, 3047, 3050, 3054, 3057, 3066, 3077, 3084, 3086, 3112, 3112, 3127, 3128, 3141, 3142, 3147, 3155, 3514, 3654
Zero-point energy: 921 kJ/mol
Entropy at 298.15 K (vibrations below 60 cm^-1 counted as 60): 566.5 J/(mol K)
Rotational constants (GHz): 0.532, 0.409, 0.273